Electron affinities of radicals, computed (isolated molecules, 298.15 K, ±0.5 kcal/mol):

radical,anion,electron affinity (kcal/mol)
CCN1CCC([N]C(C)=O)CC1,CCN1CCC([N-]C(C)=O)CC1,63.3
[CH2]C(=O)NC1CCN(CC)CC1,[CH2-]C(=O)NC1CCN(CC)CC1,36.6